## Proton affinities, computed (isolated molecules, 298.15 K, ±0.02 eV)

### COC(C)Br

ion formed	atom	proton affinity (eV)
C[OH+]C(C)Br	O	7.912

### O=[N+]([O-])c1ccc(CC(O)O)cc1

ion formed	atom	proton affinity (eV)
O=[N+]([O-])c1ccc(CC(O)[OH2+])cc1	O	8.034